Calculated positions (bohr), relaxed positions (bohr), forces (hartree/bohr, ±0.00018) and work on the way back, half of force times distance (hartree), distorted molecules. Atoms in the order of the SMILES, hydrogens last

# NCCCN[N+](=O)[O-]

atom x y z x0 y0 z0 Fx Fy Fz work
N1 1.817 -0.399 -2.829 1.860 -0.359 -2.832 0.0241 0.0056 -0.0219 0.0007
C2 0.775 2.099 -2.235 0.787 2.105 -2.142 0.0167 -0.0042 0.0531 0.0026
C3 -1.133 1.820 -0.021 -1.138 1.844 -0.022 -0.0071 0.0126 -0.0014 0.0002
C4 0.010 0.739 2.429 -0.034 0.758 2.410 -0.0133 0.0057 0.0110 0.0002
N5 0.700 -1.931 2.305 0.647 -1.906 2.231 0.0048 0.0086 -0.0110 0.0004
N6 -1.327 -3.493 2.035 -1.369 -3.552 2.036 -0.0186 -0.0275 0.0045 0.0012
O7 -0.950 -5.504 0.865 -0.949 -5.542 0.946 -0.0063 0.0250 0.0120 0.0000
O8 -3.308 -2.874 3.092 -3.363 -2.942 3.021 0.0105 -0.0086 -0.0110 0.0004
H9 0.559 -1.563 -3.701 0.521 -1.448 -3.664 -0.0015 0.0058 0.0017 0.0004
H10 3.286 -0.143 -4.117 3.254 -0.142 -4.119 -0.0164 -0.0072 0.0151 0.0002
H11 2.392 3.312 -1.495 2.344 3.293 -1.492 -0.0179 -0.0148 -0.0117 0.0006
H12 -0.079 3.078 -3.743 -0.091 3.077 -3.742 -0.0110 0.0101 -0.0221 0.0000
H13 -2.753 0.623 -0.617 -2.726 0.672 -0.635 0.0084 0.0067 0.0033 0.0002
H14 -1.935 3.735 0.455 -1.918 3.710 0.386 0.0072 -0.0184 -0.0061 0.0005
H15 1.739 1.716 2.940 1.712 1.736 2.898 0.0023 0.0023 -0.0013 0.0000
H16 -1.332 0.952 4.034 -1.341 0.969 3.977 0.0102 -0.0003 -0.0136 0.0003
H17 1.753 -2.246 0.734 1.803 -2.274 0.740 0.0079 -0.0015 -0.0006 0.0002

Sum of the work: 0.0082 hartree. Energy above the relaxed shape: 0.0082 hartree

# C[S@](=O)C#[N+][O-]

atom x y z x0 y0 z0 Fx Fy Fz work
C1 -0.565 -2.342 1.522 -0.593 -2.344 1.453 -0.0579 -0.0168 -0.0253 0.0017
S2 -1.205 -0.632 -1.402 -1.239 -0.557 -1.355 -0.0120 0.0217 0.0355 0.0019
O3 0.197 -1.742 -3.445 0.203 -1.719 -3.411 0.0165 -0.0127 -0.0162 -0.0004
C4 0.406 2.174 -0.272 0.357 2.181 -0.307 -0.0391 -0.1143 0.0200 0.0002
N5 0.968 4.123 -0.939 0.986 4.226 -0.934 0.0508 0.1452 -0.0296 0.0079
O6 1.764 6.278 -1.299 1.744 6.310 -1.344 -0.0154 -0.0359 0.0012 -0.0004
H7 -1.437 -1.349 3.094 -1.416 -1.374 3.068 0.0020 0.0004 -0.0006 0.0000
H8 1.348 -2.622 1.669 1.440 -2.549 1.657 0.0462 -0.0040 0.0072 0.0019
H9 -1.532 -4.199 1.166 -1.483 -4.174 1.172 0.0090 0.0165 0.0079 0.0005

Sum of the work: 0.0132 hartree. Energy above the relaxed shape: 0.0130 hartree

# O=C(CB(O)O)OP(=O)(O)O

atom x y z x0 y0 z0 Fx Fy Fz work
O1 -2.813 -2.473 0.368 -2.760 -2.561 0.285 -0.0210 -0.0720 -0.0217 0.0035
C2 -1.945 -0.460 0.558 -1.985 -0.448 0.622 0.0054 0.0674 0.0486 0.0019
C3 -1.276 0.735 3.007 -1.202 0.678 3.053 0.0653 -0.0453 -0.0131 0.0034
B4 1.910 0.679 3.429 1.798 0.661 3.404 -0.0618 0.0068 0.0008 0.0034
O5 3.477 0.102 1.592 3.518 0.138 1.583 0.0223 -0.0125 -0.0390 0.0004
O6 2.775 1.321 5.711 2.615 1.241 5.763 -0.1045 0.0133 0.0041 0.0079
O7 -1.654 1.200 -1.352 -1.590 1.207 -1.350 0.0138 0.0056 -0.0257 0.0004
P8 -0.962 0.274 -4.178 -1.029 0.265 -4.193 -0.0481 0.0011 0.0011 0.0016
O9 -0.954 2.220 -6.022 -0.968 2.266 -6.043 0.0000 0.0305 -0.0237 0.0010
O10 1.611 -0.934 -3.708 1.634 -1.059 -3.659 0.0268 -0.0253 0.0427 0.0029
O11 -2.878 -1.891 -4.735 -2.962 -1.893 -4.710 -0.0040 -0.0130 0.0178 0.0004
H12 -1.792 2.582 3.071 -1.802 2.647 3.126 -0.0175 0.0557 0.0002 0.0019
H13 -2.117 -0.312 4.466 -2.073 -0.352 4.601 -0.0114 -0.0122 0.0207 0.0014
H14 2.814 -0.262 -0.090 2.905 -0.238 -0.088 0.0054 0.0027 0.0146 0.0003
H15 4.412 1.103 5.862 4.427 1.245 5.870 0.1102 -0.0112 0.0118 0.0001
H16 2.796 -0.953 -5.010 2.738 -0.939 -5.097 0.0176 0.0020 -0.0249 0.0006
H17 -3.236 -2.833 -3.149 -3.264 -2.863 -3.171 0.0016 0.0063 -0.0142 0.0000

Sum of the work: 0.0311 hartree. Energy above the relaxed shape: 0.0311 hartree

# COC[C@H]1C[C@H]1/C=C/c1ccncc1

atom x y z x0 y0 z0 Fx Fy Fz work
C1 5.031 -0.288 -4.044 5.073 -0.199 -4.057 0.0592 0.0084 0.0105 0.0015
O2 3.118 1.447 -4.042 3.167 1.656 -3.971 0.0658 0.0648 0.0244 0.0092
C3 0.958 0.607 -4.776 0.804 0.650 -4.701 -0.1222 -0.0299 0.0106 0.0092
C4 -1.179 2.525 -4.663 -1.140 2.689 -4.547 0.0059 0.0732 -0.0020 0.0060
C5 -3.870 1.997 -3.883 -3.810 1.983 -3.885 0.0168 -0.0339 -0.0004 0.0007
C6 -2.288 3.451 -2.028 -2.232 3.388 -1.993 0.0314 -0.0651 -0.0044 0.0029
C7 -1.121 2.207 0.242 -1.234 2.200 0.326 -0.0421 -0.0200 -0.0003 0.0024
C8 -2.025 0.006 1.246 -2.040 0.025 1.329 0.0192 0.0365 0.0003 0.0002
C9 -1.057 -1.072 3.542 -0.986 -1.184 3.587 0.0175 -0.0504 0.0435 0.0044
C10 -2.281 -3.153 4.757 -2.287 -3.161 4.748 -0.0094 -0.0045 0.0133 0.0000
C11 -1.283 -4.260 7.071 -1.295 -4.285 6.902 -0.0066 0.0413 -0.0783 0.0061
N12 0.886 -3.509 7.951 0.885 -3.600 7.967 0.0037 -0.0337 0.0443 0.0019
C13 2.117 -1.717 6.825 2.142 -1.720 6.835 0.0428 0.0321 0.0012 0.0005
C14 1.313 -0.508 4.715 1.311 -0.479 4.683 -0.0242 0.0434 -0.0454 0.0014
H15 5.278 -1.042 -5.950 5.274 -0.975 -5.965 0.0031 -0.0048 0.0006 -0.0002
H16 4.685 -1.820 -2.688 4.663 -1.750 -2.752 0.0008 0.0010 -0.0025 0.0001
H17 6.930 0.789 -3.467 6.834 0.701 -3.509 -0.0434 -0.0257 -0.0124 0.0035
H18 0.839 -0.222 -6.599 0.922 -0.089 -6.636 0.0096 -0.0106 -0.0254 0.0002
H19 0.209 -0.802 -3.445 0.294 -0.925 -3.456 0.0051 -0.0138 -0.0009 0.0011
H20 -0.920 4.290 -5.853 -0.871 4.236 -5.854 -0.0023 -0.0281 0.0081 0.0007
H21 -5.375 2.976 -4.839 -5.333 2.991 -4.792 -0.0012 -0.0010 -0.0015 -0.0001
H22 -4.125 -0.085 -3.610 -4.181 0.005 -3.542 -0.0063 0.0236 0.0039 0.0014
H23 -2.670 5.350 -1.795 -2.648 5.381 -1.798 -0.0043 0.0373 -0.0018 0.0005
H24 0.290 3.203 1.296 0.298 3.217 1.230 0.0087 0.0058 -0.0028 0.0002
H25 -3.661 -0.907 0.548 -3.625 -0.949 0.466 -0.0127 -0.0062 -0.0133 0.0004
H26 -4.091 -3.958 4.031 -4.071 -3.811 3.988 0.0167 0.0103 0.0039 0.0008
H27 -2.137 -5.876 7.786 -2.300 -5.813 7.818 -0.0162 -0.0227 0.0192 0.0009
H28 3.977 -1.124 7.619 3.917 -1.187 7.701 -0.0171 -0.0082 -0.0036 0.0006
H29 2.313 1.145 3.884 2.462 0.998 3.867 0.0017 -0.0192 0.0111 0.0014

Sum of the work: 0.0581 hartree. Energy above the relaxed shape: 0.0578 hartree